**Calculated bond strengths of Clc1ccc(C2CN=NN2)cc1 (isolated molecules, 298.15 K, from a machine-learned potential, ±0.5 kcal/mol)**

| bond | radicals formed | bond dissociation enthalpy (kcal/mol) |
| --- | --- | --- |
| C-H | Clc1ccc([C]2CN=NN2)cc1 + hydrogen atom, [H] | 80.5 |
| C-H | Clc1ccc(C2[CH]N=NN2)cc1 + hydrogen atom, [H] | 83.2 |
| N-H | Clc1ccc(C2CN=N[N]2)cc1 + hydrogen atom, [H] | 94.1 |
| C-C | Clc1cc[c]cc1 + [CH]1CN=NN1 | 95.1 |
| C-Cl | chlorine atom, [Cl] + [c]1ccc(C2CN=NN2)cc1 | 96.9 |
| C-H | Clc1c[c]c(C2CN=NN2)cc1 + hydrogen atom, [H] | 113.1 |
| C-H | Clc1[c]cc(C2CN=NN2)cc1 + hydrogen atom, [H] | 114.5 |